Calculated positions (Å), relaxed molecules. Atoms in the order of the SMILES, hydrogens last

OCO/C=C\c1ccccc1

Double bond: C4=C5
Aromatic bonds: C6:C7, C6:C11, C7:C8, C8:C9, C9:C10, C10:C11

21
OCO/C=C\c1ccccc1
O -0.261 3.495 2.169
C -0.685 2.229 2.566
O -0.451 1.246 1.584
C 0.869 0.965 1.383
C 1.314 0.106 0.457
C 0.567 -0.677 -0.525
C -0.831 -0.681 -0.626
C -1.465 -1.454 -1.593
C -0.727 -2.237 -2.474
C 0.660 -2.244 -2.381
C 1.295 -1.474 -1.418
H -0.775 3.756 1.401
H -1.757 2.188 2.750
H -0.130 1.998 3.475
H 1.558 1.493 2.028
H 2.390 -0.011 0.437
H -1.418 -0.082 0.051
H -2.544 -1.444 -1.655
H -1.228 -2.836 -3.221
H 1.246 -2.849 -3.059
H 2.376 -1.482 -1.351

Cc1ccc(C[C@H](F)c2ccc(Cl)cc2)cc1

Aromatic bonds: C2:C3, C2:C17, C3:C4, C4:C5, C5:C16, C9:C10, C9:C15, C10:C11, C11:C12, C12:C14, C14:C15, C16:C17

31
Cc1ccc(C[C@H](F)c2ccc(Cl)cc2)cc1
C 2.518 0.596 -3.502
C 2.103 0.462 -2.064
C 1.544 -0.723 -1.587
C 1.187 -0.860 -0.252
C 1.382 0.184 0.650
C 0.935 0.069 2.081
C -0.432 0.711 2.299
F -0.711 0.646 3.662
C -1.530 0.032 1.532
C -1.871 0.477 0.258
C -2.834 -0.187 -0.493
C -3.460 -1.300 0.050
Cl -4.669 -2.131 -0.872
C -3.142 -1.756 1.323
C -2.171 -1.087 2.058
C 1.941 1.370 0.175
C 2.295 1.507 -1.161
H 2.442 1.628 -3.839
H 1.898 -0.022 -4.147
H 3.554 0.280 -3.638
H 1.380 -1.546 -2.271
H 0.740 -1.784 0.093
H 0.867 -0.978 2.379
H 1.643 0.564 2.746
H -0.392 1.769 2.032
H -1.376 1.343 -0.161
H -3.101 0.153 -1.481
H -3.649 -2.619 1.728
H -1.921 -1.428 3.052
H 2.103 2.195 0.860
H 2.727 2.438 -1.507

CS/C=C/C(=O)COC(F)(F)F

Double bonds: C3=C4, C5=O6

19
CS/C=C/C(=O)COC(F)(F)F
C -2.793 0.230 3.408
S -1.132 0.658 2.855
C -1.196 0.095 1.228
C -0.156 0.118 0.377
C -0.361 -0.375 -0.990
O -1.425 -0.786 -1.414
C 0.803 -0.364 -1.964
O 2.018 -0.014 -1.292
C 3.077 0.149 -2.093
F 3.353 -0.948 -2.804
F 4.124 0.436 -1.344
F 2.903 1.142 -2.973
H -2.938 -0.847 3.387
H -2.879 0.581 4.433
H -3.540 0.728 2.797
H -2.147 -0.292 0.877
H 0.819 0.481 0.665
H 0.888 -1.354 -2.407
H 0.583 0.363 -2.745

COOC(=O)CN(C)C

Double bond: C4=O5

20
COOC(=O)CN(C)C
C 1.325 3.033 -1.349
O 1.605 1.750 -1.883
O 0.394 0.978 -1.747
C 0.379 0.292 -0.564
O 1.215 0.376 0.285
C -0.890 -0.559 -0.538
N -1.024 -1.458 0.575
C 0.000 -2.487 0.615
C -1.192 -0.794 1.857
H 0.492 3.496 -1.876
H 1.127 2.975 -0.280
H 2.239 3.597 -1.524
H -1.738 0.128 -0.555
H -0.923 -1.124 -1.470
H 0.034 -2.998 -0.347
H -0.270 -3.220 1.374
H 0.997 -2.098 0.844
H -0.287 -0.288 2.206
H -1.997 -0.063 1.781
H -1.483 -1.538 2.597

C[S@](=O)/C=C/C(=O)OCCO

Double bonds: S2=O3, C4=C5, C6=O7

21
C[S@](=O)/C=C/C(=O)OCCO
C 0.382 4.028 0.807
S 0.573 3.413 -0.874
O -0.752 3.483 -1.521
C 0.846 1.729 -0.399
C 0.000 0.789 -0.816
C 0.246 -0.628 -0.469
O 1.200 -1.021 0.168
O -0.718 -1.410 -0.946
C -0.570 -2.837 -0.754
C -0.779 -3.289 0.682
O 0.404 -3.374 1.440
H 1.295 3.838 1.369
H 0.205 5.097 0.728
H -0.473 3.529 1.259
H 1.739 1.500 0.171
H -0.871 1.049 -1.401
H 0.414 -3.143 -1.105
H -1.340 -3.250 -1.399
H -1.518 -2.630 1.149
H -1.201 -4.293 0.661
H 0.916 -2.580 1.251

COCCOC(=O)/C=C\CO

Double bonds: C6=O7, C8=C9

23
COCCOC(=O)/C=C\CO
C 0.377 2.906 0.252
O -0.148 1.696 0.761
C 0.792 0.997 1.549
C 0.176 -0.326 1.920
O -0.185 -1.045 0.734
C 0.820 -1.703 0.122
O 1.927 -1.807 0.593
C 0.433 -2.281 -1.179
C -0.623 -1.946 -1.932
C -1.688 -0.911 -1.644
O -1.193 0.413 -1.613
H 0.636 3.589 1.064
H -0.395 3.353 -0.367
H 1.265 2.720 -0.357
H 1.718 0.839 0.988
H 1.029 1.559 2.460
H 0.865 -0.915 2.521
H -0.760 -0.175 2.450
H 1.148 -3.003 -1.545
H -0.709 -2.460 -2.882
H -2.419 -0.943 -2.451
H -2.203 -1.161 -0.716
H -0.861 0.604 -0.728